A relaxed molecule, calculated positions (Å). Atoms in the order of the SMILES, hydrogens last

Positions:
C1 -0.075 -0.685 0.134
C2 -0.837 -1.674 -0.339
C3 -2.255 -1.764 -0.092
C4 -3.191 -2.675 -0.479
C5 -4.439 -2.228 0.059
C6 -4.169 -1.084 0.729
O7 -2.842 -0.782 0.650
O8 1.275 -0.699 -0.062
C9 1.927 0.510 -0.053
C10 3.278 0.476 0.275
C11 4.011 1.654 0.276
C12 3.399 2.865 -0.040
C13 2.052 2.884 -0.372
C14 1.306 1.708 -0.388
H15 -0.464 0.128 0.733
H16 -0.391 -2.459 -0.931
H17 -3.008 -3.552 -1.073
H18 -5.401 -2.696 -0.038
H19 -4.772 -0.397 1.292
H20 3.731 -0.473 0.526
H21 5.060 1.626 0.530
H22 3.970 3.781 -0.033
H23 1.570 3.816 -0.629
H24 0.266 1.724 -0.677

Bonds of each atom but hydrogen, with their lengths:
C1: C2 1.335, O8 1.364, H15 1.082
C2: C1 1.335, C3 1.442, H16 1.080
C3: C2 1.442, C4 1.362, O7 1.364
C4: C3 1.362, C5 1.431, H17 1.075
C5: C4 1.431, C6 1.353, H18 1.074
C6: C5 1.353, O7 1.363, H19 1.074
O7: C3 1.364, C6 1.363
O8: C1 1.364, C9 1.374
C9: O8 1.374, C10 1.391, C14 1.390
C10: C9 1.391, C11 1.387, H20 1.081
C11: C10 1.387, C12 1.393, H21 1.080
C12: C11 1.393, C13 1.387, H22 1.079
C13: C12 1.387, C14 1.393, H23 1.080
C14: C9 1.390, C13 1.393, H24 1.080

Double bond: C1=C2
Aromatic bonds: C3:C4, C3:O7, C4:C5, C5:C6, C6:O7, C9:C10, C9:C14, C10:C11, C11:C12, C12:C13, C13:C14

C1=C2 E: O8 and C3 on opposite sides

SMILES: C(=C\c1ccco1)/Oc1ccccc1